Proton affinities, computed (isolated molecules, 298.15 K, ±2 kJ/mol)

C=C(C)C(C=O)C=CB(O)O:

| ion formed | atom | proton affinity (kJ/mol) |
| --- | --- | --- |
| C=C(C)C(C=[OH+])C=CB(O)O | O | 819.6 |
| C=C(C)C(C=O)C=CB(O)[OH2+] | O | 802.7 |

O=CCC=CCC(=O)O:

| ion formed | atom | proton affinity (kJ/mol) |
| --- | --- | --- |
| O=CCC=CCC(O)=[OH+] | O | 876.4 |
| O=C(O)CC=CCC=[OH+] | O | 869.8 |

C=CCOc1cnsn1:

| ion formed | atom | proton affinity (kJ/mol) |
| --- | --- | --- |
| C=CCOc1cns[nH+]1 | N | 856.8 |
| C=CCOc1c[nH+]sn1 | N | 848.7 |
| C=CC[OH+]c1cnsn1 | O | 744.9 |

C1COC(C2CO2)C1:

| ion formed | atom | proton affinity (kJ/mol) |
| --- | --- | --- |
| C1C[OH+]C(C2CO2)C1 | O | 847.3 |
| C1COC(C2C[OH+]2)C1 | O | 843.4 |

Fc1cc2ccc(S)cc2o1:

| ion formed | atom | proton affinity (kJ/mol) |
| --- | --- | --- |
| Fc1cc2ccc([SH2+])cc2o1 | S | 793.8 |

CC(=O)C[Si](C)(C)C:

| ion formed | atom | proton affinity (kJ/mol) |
| --- | --- | --- |
| CC(=[OH+])C[Si](C)(C)C | O | 875.3 |

CC(=O)CCC(=O)C#N:

| ion formed | atom | proton affinity (kJ/mol) |
| --- | --- | --- |
| CC(=[OH+])CCC(=O)C#N | O | 820.2 |
| CC(=O)CCC(=O)C#[NH+] | N | 786.9 |

C=CC(OC)OC=CCC(C)=O:

| ion formed | atom | proton affinity (kJ/mol) |
| --- | --- | --- |
| C=CC(OC=CCC(C)=O)[OH+]C | O | 908.4 |
| C=CC(OC)OC=CCC(C)=[OH+] | O | 893.5 |